# Computed conformers (gas phase, atoms numbered as in the SMILES, hydrogens last, ±0.1 kcal/mol)

## NC(=O)[C@@H]1[C@@H]2CCCC[C@]12/C=N\O

conformer	shape	energy above the lowest (kcal/mol)
1	H14-N1-C2-O3 -4°; N1-C2-C4-C5 140°; C9-C10-C11-N12 -78°; C11-N12-O13-H27 -179°; hydrogen bond N1-H···O13 2.22 Å	0.00
2	H14-N1-C2-O3 0°; N1-C2-C4-C5 -63°; C9-C10-C11-N12 68°; C11-N12-O13-H27 -180°	2.28
3	H14-N1-C2-O3 7°; N1-C2-C4-C5 148°; C9-C10-C11-N12 -76°; C11-N12-O13-H27 180°; hydrogen bond N1-H···O13 2.22 Å	2.58
4	H14-N1-C2-O3 -3°; N1-C2-C4-C5 137°; C9-C10-C11-N12 75°; C11-N12-O13-H27 179°	2.94
5	H14-N1-C2-O3 173°; N1-C2-C4-C5 -62°; C9-C10-C11-N12 -180°; C11-N12-O13-H27 179°	3.62

## Cc1c(F)ccc(Oc2nnoc2Cl)c1F

conformer	shape	energy above the lowest (kcal/mol)
1	C6-C7-O8-C9 127°; C7-O8-C9-N10 -34°	0.00
2	C6-C7-O8-C9 128°; C7-O8-C9-N10 145°	0.72
3	C6-C7-O8-C9 61°; C7-O8-C9-N10 43°	0.99

## CC(=O)N[C@@H]1CCNC[C@@H]1CO

conformer	shape	energy above the lowest (kcal/mol)
1	C1-C2-N4-C5 175°; C2-N4-C5-C6 -143°; C9-C10-C11-O12 175°; C10-C11-O12-H28 80°; N4 on C5 axial; C11 on C10 equatorial; hydrogen bond O12-H···O3 1.89 Å	0.00
2	C1-C2-N4-C5 180°; C2-N4-C5-C6 -79°; C9-C10-C11-O12 170°; C10-C11-O12-H28 179°; N4 on C5 equatorial; C11 on C10 axial; hydrogen bond N4-H···O12 2.01 Å	2.50
3	C1-C2-N4-C5 -178°; C2-N4-C5-C6 51°; C9-C10-C11-O12 -63°; C10-C11-O12-H28 -85°; N4 on C5 equatorial; C11 on C10 axial; hydrogen bond O12-H···O3 1.88 Å	3.73
4	C1-C2-N4-C5 -171°; C2-N4-C5-C6 -75°; C9-C10-C11-O12 -51°; C10-C11-O12-H28 -179°; N4 on C5 axial; C11 on C10 equatorial; hydrogen bond N4-H···O12 2.07 Å	3.98